Enthalpies of isomers of C9H20OSi2, computed (isolated molecules, 298.15 K, from a machine-learned potential, ±0.01 eV)

{"isomer": "C=C[C@@H](OC/C=C/[SiH3])[Si](C)(C)C", "relative_enthalpy_ev": 0.000}
{"isomer": "C=C[C@@H](OC/C=C\\[SiH3])[Si](C)(C)C", "relative_enthalpy_ev": 0.015}